Relaxed molecules: computed positions (Å); atoms in the order of the SMILES, hydrogens last

atom x y z
Si1 0.271 4.941 -0.182
N2 0.526 3.835 -1.484
C3 0.734 2.580 -1.484
C4 0.814 1.684 -0.330
C5 1.055 0.376 -0.484
C6 1.145 -0.612 0.635
C7 0.117 -1.711 0.501
C8 -1.243 -1.396 0.465
C9 -2.198 -2.396 0.342
C10 -1.806 -3.728 0.247
C11 -0.456 -4.050 0.277
C12 0.499 -3.046 0.403
H13 0.187 4.348 1.175
H14 -0.992 5.648 -0.452
H15 1.392 5.897 -0.198
H16 0.877 2.081 -2.448
H17 0.679 2.107 0.659
H18 1.178 -0.017 -1.489
H19 2.141 -1.061 0.641
H20 1.019 -0.093 1.586
H21 -1.550 -0.359 0.528
H22 -3.248 -2.138 0.316
H23 -2.549 -4.507 0.148
H24 -0.143 -5.083 0.202
H25 1.550 -3.302 0.426

Bonds of each atom but hydrogen, with their lengths:
Si1: N2 1.727, H13 1.483, H14 1.472, H15 1.473
N2: Si1 1.727, C3 1.272
C3: N2 1.272, C4 1.463, H16 1.095
C4: C3 1.463, C5 1.339, H17 1.084
C5: C4 1.339, C6 1.495, H18 1.086
C6: C5 1.495, C7 1.511, H19 1.093, H20 1.091
C7: C6 1.511, C8 1.396, C12 1.392
C8: C7 1.396, C9 1.388, H21 1.083
C9: C8 1.388, C10 1.392, H22 1.082
C10: C9 1.392, C11 1.388, H23 1.081
C11: C10 1.388, C12 1.391, H24 1.082
C12: C7 1.392, C11 1.391, H25 1.082

Double bonds: N2=C3, C4=C5
Aromatic bonds: C7:C8, C7:C12, C8:C9, C9:C10, C10:C11, C11:C12

N2=C3 Z: Si1 and C4 on the same side
C4=C5 E: C3 and C6 on opposite sides

SMILES: [SiH3]/N=C\C=C\Cc1ccccc1


atom x y z
C1 -0.902 0.530 4.673
P2 0.442 -0.368 3.792
C3 1.857 0.676 4.335
C4 0.205 0.312 2.132
C5 0.136 -0.471 1.044
C6 -0.046 0.020 -0.312
C7 -0.109 -0.793 -1.374
C8 -0.293 -0.402 -2.814
C9 0.911 -0.916 -3.610
C10 -1.561 -1.081 -3.339
C11 -0.413 1.106 -2.996
H12 -0.876 1.602 4.469
H13 -0.794 0.373 5.747
H14 -1.867 0.132 4.367
H15 2.755 0.376 3.799
H16 2.030 0.526 5.401
H17 1.671 1.736 4.153
H18 0.120 1.392 2.012
H19 0.220 -1.548 1.166
H20 -0.130 1.094 -0.435
H21 -0.021 -1.864 -1.199
H22 1.831 -0.438 -3.275
H23 1.024 -1.994 -3.492
H24 0.779 -0.704 -4.672
H25 -2.443 -0.723 -2.808
H26 -1.690 -0.873 -4.403
H27 -1.504 -2.163 -3.212
H28 0.482 1.621 -2.645
H29 -1.272 1.503 -2.455
H30 -0.544 1.341 -4.053

Bonds of each atom but hydrogen, with their lengths:
C1: P2 1.841, H12 1.092, H13 1.091, H14 1.088
P2: C1 1.841, C3 1.840, C4 1.809
C3: P2 1.840, H15 1.088, H16 1.090, H17 1.091
C4: P2 1.809, C5 1.342, H18 1.090
C5: C4 1.342, C6 1.454, H19 1.087
C6: C5 1.454, C7 1.339, H20 1.084
C7: C6 1.339, C8 1.503, H21 1.089
C8: C7 1.503, C9 1.532, C10 1.531, C11 1.524
C9: C8 1.532, H22 1.090, H23 1.090, H24 1.091
C10: C8 1.531, H25 1.090, H26 1.092, H27 1.091
C11: C8 1.524, H28 1.091, H29 1.090, H30 1.091

Double bonds: C4=C5, C6=C7

C4=C5 E: P2 and C6 on opposite sides
C6=C7 E: C5 and C8 on opposite sides

SMILES: CP(C)/C=C/C=C/C(C)(C)C


atom x y z
F1 -2.317 0.433 2.601
C2 -1.749 -0.729 2.184
F3 -1.069 -1.246 3.247
C4 -0.812 -0.500 1.052
C5 -0.678 0.705 0.496
O6 0.141 1.041 -0.522
C7 0.950 0.008 -1.038
C8 1.750 0.609 -2.163
F9 2.647 -0.317 -2.588
F10 0.942 0.903 -3.206
H11 -2.556 -1.424 1.955
H12 -0.258 -1.368 0.726
H13 -1.245 1.557 0.836
H14 1.629 -0.374 -0.274
H15 0.343 -0.811 -1.431
H16 2.283 1.513 -1.877

Bonds of each atom but hydrogen, with their lengths:
F1: C2 1.359
C2: F1 1.359, F3 1.364, C4 1.487, H11 1.089
F3: C2 1.364
C4: C2 1.487, C5 1.334, H12 1.080
C5: C4 1.334, O6 1.349, H13 1.078
O6: C5 1.349, C7 1.410
C7: O6 1.410, C8 1.506, H14 1.091, H15 1.093
C8: C7 1.506, F9 1.357, F10 1.352, H16 1.088
F9: C8 1.357
F10: C8 1.352

Double bond: C4=C5

C4=C5 E: C2 and O6 on opposite sides

SMILES: FC(F)/C=C/OCC(F)F


atom x y z
C1 -0.674 -3.202 -1.942
C2 -0.326 -3.041 -0.801
C3 0.077 -2.843 0.590
C4 -0.575 -1.615 1.188
S5 -1.672 -1.659 2.390
O6 -0.109 -0.527 0.589
C7 -0.644 0.739 1.016
C8 0.033 1.789 0.271
C9 0.581 2.682 -0.323
C10 1.250 3.755 -1.051
H11 -0.975 -3.344 -2.950
H12 -0.197 -3.705 1.191
H13 1.159 -2.711 0.639
H14 -1.718 0.741 0.835
H15 -0.487 0.841 2.089
H16 1.948 4.282 -0.406
H17 1.804 3.350 -1.896
H18 0.524 4.470 -1.431

Bonds of each atom but hydrogen, with their lengths:
C1: C2 1.204, H11 1.062
C2: C1 1.204, C3 1.462
C3: C2 1.462, C4 1.514, H12 1.086, H13 1.091
C4: C3 1.514, S5 1.628, O6 1.327
S5: C4 1.628
O6: C4 1.327, C7 1.439
C7: O6 1.439, C8 1.455, H14 1.089, H15 1.089
C8: C7 1.455, C9 1.204
C9: C8 1.204, C10 1.459
C10: C9 1.459, H16 1.087, H17 1.089, H18 1.088

Double bond: C4=S5
Triple bonds: C1#C2, C8#C9

SMILES: C#CCC(=S)OCC#CC